## Computed torsional energies of CC#CC(C)(C)CC (gas phase, the rest relaxed at each angle, atoms numbered as in the SMILES, hydrogens last, from a machine-learned potential, ±0.1 kcal/mol)

C3-C4-C7-C8 angle (degrees): energy (kcal/mol)
- 0: 4.5
- 15: 3.7
- 30: 1.9
- 45: 0.5
- 60: 0.0
- 75: 0.6
- 90: 2.3
- 105: 4.5
- 120: 5.7
- 135: 4.9
- 150: 2.9
- 165: 1.4
- 180: 0.9
- 195: 1.4
- 210: 2.9
- 225: 4.9
- 240: 5.7
- 255: 4.5
- 270: 2.3
- 285: 0.6
- 300: 0.0
- 315: 0.5
- 330: 1.9
- 345: 3.7